Enthalpies of homolysis of OB(O)C1CC2CSCC2C1 (computed, isolated molecules, 298.15 K, some bonds left out, ±0.5 kcal/mol)

| bond | radicals formed | enthalpy of homolysis (kcal/mol) |
| --- | --- | --- |
| O-H | [O]B(O)C1CC2CSCC2C1 + [H] (hydrogen atom) | 112.4 |
| C-B | O[B]O + [CH]1CC2CSCC2C1 | 97.2 |
| C-H | OB(O)C1C[C]2CSCC2C1 + [H] (hydrogen atom) | 95.8 |
| C-H | OB(O)C1[CH]C2CSCC2C1 + [H] (hydrogen atom) | 92.6 |
| C-H | OB(O)C1CC2[CH]SCC2C1 + [H] (hydrogen atom) | 90.5 |
| C-H | OB(O)[C]1CC2CSCC2C1 + [H] (hydrogen atom) | 87.7 |